Calculated conformers (gas phase, atoms numbered as in the SMILES, hydrogens last, machine-learned potential, ±0.4 kJ/mol)

C#CCC(=O)NCC(C)=O:

conformer: shape, relative energy (kJ/mol)
1: C2-C3-C4-O5 180°; C3-C4-N6-C7 180°; C4-N6-C7-C8 -178°; N6-C7-C8-C9 177°, 0.0
2: C2-C3-C4-O5 177°; C3-C4-N6-C7 -179°; C4-N6-C7-C8 -94°; N6-C7-C8-C9 32°, 7.6

19
C#CCC(=O)NCC(C)=O conformer 1, 0.0 kJ/mol
C -1.09 2.97 -1.68
C -1.52 1.85 -1.82
C -2.01 0.48 -1.95
C -1.30 -0.55 -1.09
O -1.64 -1.72 -1.13
N -0.30 -0.10 -0.30
C 0.42 -1.00 0.55
C 1.44 -0.23 1.36
C 2.23 -1.04 2.36
O 1.60 0.96 1.21
H -0.71 3.96 -1.56
H -1.91 0.14 -2.98
H -3.07 0.43 -1.70
H -0.04 0.87 -0.29
H -0.26 -1.53 1.23
H 0.93 -1.77 -0.03
H 3.03 -0.43 2.77
H 2.63 -1.94 1.90
H 1.57 -1.36 3.16

19
C#CCC(=O)NCC(C)=O conformer 2, 7.6 kJ/mol
C -3.29 -0.68 -0.93
C -2.52 -1.04 -0.07
C -1.55 -1.45 0.94
C -0.10 -1.08 0.65
O 0.77 -1.34 1.47
N 0.14 -0.48 -0.53
C 1.48 -0.11 -0.93
C 1.88 1.32 -0.59
C 1.30 1.93 0.66
O 2.66 1.90 -1.31
H -3.98 -0.37 -1.67
H -1.58 -2.53 1.08
H -1.80 -1.00 1.91
H -0.64 -0.29 -1.13
H 2.17 -0.76 -0.41
H 1.61 -0.25 -2.00
H 1.80 2.87 0.86
H 1.41 1.24 1.49
H 0.23 2.10 0.52

C#CCC(=O)NCC(C)C:

1: C2-C3-C4-O5 175°; C3-C4-N6-C7 178°; C4-N6-C7-C8 -85°; N6-C7-C8-C9 -62°, 0.0
2: C2-C3-C4-O5 177°; C3-C4-N6-C7 -180°; C4-N6-C7-C8 -103°; N6-C7-C8-C9 63°, 1.1

C#CCC(=O)NCC1CCC1:

1: C2-C3-C4-O5 -177°; C3-C4-N6-C7 -180°; C4-N6-C7-C8 99°; N6-C7-C8-C9 -54°, 0.0
2: C2-C3-C4-O5 -178°; C3-C4-N6-C7 -178°; C4-N6-C7-C8 97°; N6-C7-C8-C9 -171°, 0.1
3: C2-C3-C4-O5 -178°; C3-C4-N6-C7 -178°; C4-N6-C7-C8 84°; N6-C7-C8-C9 66°, 0.2
4: C2-C3-C4-O5 173°; C3-C4-N6-C7 176°; C4-N6-C7-C8 -84°; N6-C7-C8-C9 -172°, 0.2

C#CCC(=O)NCC=C:

1: C2-C3-C4-O5 179°; C3-C4-N6-C7 -179°; C4-N6-C7-C8 122°; N6-C7-C8-C9 120°, 0.0
2: C2-C3-C4-O5 -175°; C3-C4-N6-C7 -178°; C4-N6-C7-C8 107°; N6-C7-C8-C9 -5°, 0.1
3: C2-C3-C4-O5 -177°; C3-C4-N6-C7 -177°; C4-N6-C7-C8 97°; N6-C7-C8-C9 122°, 0.1
4: C2-C3-C4-O5 180°; C3-C4-N6-C7 179°; C4-N6-C7-C8 -138°; N6-C7-C8-C9 122°, 6.2

18
C#CCC(=O)NCC=C conformer 1, 0.0 kJ/mol
C -1.12 -2.97 -1.07
C 0.01 -2.54 -1.01
C 1.35 -1.98 -0.90
C 1.46 -0.63 -0.19
O 2.55 -0.11 -0.05
N 0.30 -0.10 0.26
C 0.25 1.18 0.95
C -0.66 2.14 0.24
C -1.73 2.69 0.81
H -2.10 -3.37 -1.14
H 1.78 -1.83 -1.89
H 2.01 -2.66 -0.37
H -0.55 -0.60 0.09
H -0.08 1.04 1.98
H 1.28 1.55 0.97
H -0.40 2.37 -0.78
H -2.00 2.46 1.83
H -2.36 3.38 0.28

18
C#CCC(=O)NCC=C conformer 2, 0.1 kJ/mol
C -2.36 0.80 2.03
C -2.28 0.04 1.10
C -2.13 -0.88 -0.02
C -0.70 -1.12 -0.50
O -0.50 -1.79 -1.50
N 0.28 -0.55 0.24
C 1.67 -0.65 -0.12
C 2.25 0.63 -0.65
C 1.57 1.76 -0.86
H -2.45 1.48 2.84
H -2.69 -0.52 -0.88
H -2.54 -1.86 0.23
H 0.00 0.03 1.01
H 1.74 -1.43 -0.89
H 2.25 -0.99 0.74
H 3.31 0.60 -0.86
H 0.51 1.82 -0.67
H 2.07 2.64 -1.24

18
C#CCC(=O)NCC=C conformer 3, 0.1 kJ/mol
C -0.97 0.84 -3.17
C -0.80 1.50 -2.17
C -0.57 2.25 -0.94
C 0.08 1.48 0.21
O 0.25 2.03 1.28
N 0.46 0.21 -0.06
C 1.04 -0.64 0.96
C 0.01 -1.54 1.58
C 0.10 -2.87 1.58
H -1.13 0.28 -4.06
H -1.51 2.64 -0.56
H 0.07 3.11 -1.14
H 0.20 -0.18 -0.95
H 1.46 0.03 1.71
H 1.84 -1.23 0.52
H -0.83 -1.05 2.04
H -0.65 -3.49 2.05
H 0.94 -3.37 1.12

18
C#CCC(=O)NCC=C conformer 4, 6.2 kJ/mol
C 2.85 -0.26 1.88
C 2.47 -0.84 0.89
C 1.98 -1.51 -0.31
C 0.52 -1.24 -0.68
O 0.05 -1.77 -1.67
N -0.15 -0.41 0.14
C -1.54 -0.05 -0.10
C -1.77 1.41 0.14
C -2.24 2.25 -0.78
H 3.20 0.23 2.75
H 2.58 -1.23 -1.18
H 2.08 -2.59 -0.20
H 0.33 -0.03 0.94
H -1.76 -0.31 -1.14
H -2.19 -0.64 0.54
H -1.54 1.78 1.13
H -2.47 1.91 -1.78
H -2.40 3.29 -0.56